Electron affinities of radicals (computed, isolated molecules, 298.15 K, from a machine-learned potential, ±0.5 kcal/mol)

radical: anion; electron affinity (kcal/mol)
- [C]#CC1CCC(=O)C(N(C)C)C1: [C-]#CC1CCC(=O)C(N(C)C)C1; 75.5
- C#CC1C[CH]C(=O)C(N(C)C)C1: C#CC1C[CH-]C(=O)C(N(C)C)C1; 45.3
- C#CC1CCC(=O)[C](N(C)C)C1: C#CC1CCC(=O)[C-](N(C)C)C1; 33.3